Enthalpies of isomers, computed (gas phase, 298.15 K, ±0.3 kcal/mol)

C14H26N4O3

isomer                                                            enthalpy above the lowest of these (kcal/mol)
CN(C)[C@@H]1C[C@@H](CO)[C@@]23CCNC[C@]2([N+](=O)[O-])CC[C@H]3N1   0.0
CN(C)[C@@H]1C[C@H](CO)[C@@]23CCNC[C@@]2([N+](=O)[O-])CC[C@H]3N1   10.5
CN(C)[C@@H]1C[C@H](CO)[C@@]23CCNC[C@@]2([N+](=O)[O-])CC[C@@H]3N1  32.4
CN(C)[C@@H]1C[C@@H](CO)[C@]23CCNC[C@]2([N+](=O)[O-])CC[C@H]3N1    32.5

C14H22BNO4S

isomer                                                   enthalpy above the lowest of these (kcal/mol)
OB(O)OC[C@@H]1CCC[C@@H]2C[C@H](O)[C@H]2[C@H]1Cc1ccsn1    0.0
OB(O)OC[C@@H]1CCC[C@@H]2C[C@H](O)[C@H]2[C@@H]1Cc1ccsn1   4.1
OB(O)OC[C@@H]1CCC[C@@H]2C[C@@H](O)[C@@H]2[C@H]1Cc1ccsn1  4.3
OB(O)OC[C@@H]1CCC[C@@H]2C[C@H](O)[C@@H]2[C@H]1Cc1ccsn1   5.9